## Bond dissociation enthalpies of CS(=O)(=O)CC(=C=O)c1ccc(N)cc1 (calculated, isolated molecules, 298.15 K, machine-learned potential, ±0.6 kcal/mol)

bond: radicals formed | bond dissociation enthalpy (kcal/mol)
- C-S: C[S](=O)=O + [CH2]C(=C=O)c1ccc(N)cc1 | 61.0
- C-S: methyl radical ([CH3]) + Nc1ccc(C(=C=O)C[S](=O)=O)cc1 | 70.8
- C-C: [CH2]S(C)(=O)=O + Nc1ccc([C]=C=O)cc1 | 83.2
- C-H: CS(=O)(=O)[CH]C(=C=O)c1ccc(N)cc1 + hydrogen atom ([H]) | 86.4
- N-H: CS(=O)(=O)CC(=C=O)c1ccc([NH])cc1 + hydrogen atom ([H]) | 89.3
- C-H: [CH2]S(=O)(=O)CC(=C=O)c1ccc(N)cc1 + hydrogen atom ([H]) | 104.7
- C-N: CS(=O)(=O)CC(=C=O)c1cc[c]cc1 + amino radical ([NH2]) | 104.9
- C-C: CS(=O)(=O)C[C]=C=O + Nc1cc[c]cc1 | 108.0
- C-H: CS(=O)(=O)CC(=C=O)c1[c]cc(N)cc1 + hydrogen atom ([H]) | 111.8
- C-H: CS(=O)(=O)CC(=C=O)c1c[c]c(N)cc1 + hydrogen atom ([H]) | 113.3